Calculated proton affinities (isolated molecules, 298.15 K, machine-learned potential, ±0.5 kcal/mol):

CC(C)(C)C1CCCS1

{"ion_formed": "CC(C)(C)C1CCC[SH+]1", "atom": "S", "proton_affinity_kcal_per_mol": 208.4}

COCCC(O)Cc1ccccc1

{"ion_formed": "COCCC([OH2+])Cc1ccccc1", "atom": "O", "proton_affinity_kcal_per_mol": 216.2}
{"ion_formed": "C[OH+]CCC(O)Cc1ccccc1", "atom": "O", "proton_affinity_kcal_per_mol": 214.7}